Calculated conformers of C#C[C@@H]1N(CN)CCC[C@@]1(C(=O)O)[Si@](C)(CC=C)CC(F)(F)F (isolated molecules, atoms numbered as in the SMILES, hydrogens last, ±0.1 kcal/mol):

{"conformer": "1", "shape": "C3-N4-C5-N6 56°; N4-C5-N6-H28 57°; C9-C10-C11-O12 79°; C10-C11-O13-H36 8°; C9-C10-Si14-C15 93°; C2 on C3 equatorial; C5 on N4 equatorial; C11 on C10 axial; Si14 on C10 equatorial; hydrogen bond O13-H···N4 1.77 Å", "energy_above_the_lowest_kcal_per_mol": 0.00}
{"conformer": "2", "shape": "C3-N4-C5-N6 66°; N4-C5-N6-H28 -162°; C9-C10-C11-O12 -160°; C10-C11-O13-H36 178°; C9-C10-Si14-C15 -72°; C2 on C3 axial; C5 on N4 equatorial; C11 on C10 equatorial; Si14 on C10 axial", "energy_above_the_lowest_kcal_per_mol": 0.60}
{"conformer": "3", "shape": "C3-N4-C5-N6 -78°; N4-C5-N6-H28 -167°; C9-C10-C11-O12 16°; C10-C11-O13-H36 179°; C9-C10-Si14-C15 -70°; C2 on C3 axial; C5 on N4 equatorial; C11 on C10 equatorial; Si14 on C10 axial", "energy_above_the_lowest_kcal_per_mol": 1.43}
{"conformer": "4", "shape": "C3-N4-C5-N6 -74°; N4-C5-N6-H28 -63°; C9-C10-C11-O12 33°; C10-C11-O13-H36 180°; C9-C10-Si14-C15 82°; C2 on C3 axial; C5 on N4 equatorial; C11 on C10 equatorial; Si14 on C10 axial", "energy_above_the_lowest_kcal_per_mol": 1.80}
{"conformer": "5", "shape": "C3-N4-C5-N6 -170°; N4-C5-N6-H28 -161°; C9-C10-C11-O12 80°; C10-C11-O13-H36 6°; C9-C10-Si14-C15 76°; C2 on C3 equatorial; C5 on N4 equatorial; C11 on C10 axial; Si14 on C10 equatorial; hydrogen bond O13-H···N4 1.79 Å", "energy_above_the_lowest_kcal_per_mol": 2.66}